Bonds broken and formed, calculated (gas phase, 298.15 K, bond dissociation enthalpies in kJ/mol, from a machine-learned potential, ±2 kJ/mol)

CC(C)c1cncc(S(C)(=O)=O)c1 + N → CS(N)(=O)=O + CC(C)c1cccnc1: ΔH -7.6 kJ/mol
  broken: S-C in CC(C)c1cncc(S(C)(=O)=O)c1 344.0, N-H in N 448.6
  formed: S-N in CS(N)(=O)=O 328.2, C-H in CC(C)c1cccnc1 472.0

CC(C)c1cncc([N+](=O)[O-])c1 + ClCl → Cl + CC(C)c1cc([N+](=O)[O-])cnc1Cl: ΔH -122.8 kJ/mol
  broken: H-C in CC(C)c1cncc([N+](=O)[O-])c1 449.3, Cl-Cl in ClCl 242.0
  formed: H-Cl in Cl 431.1, C-Cl in CC(C)c1cc([N+](=O)[O-])cnc1Cl 383.0

CCc1cncc(C(=O)O)c1 + ClCl → O=C(O)c1cncc(Cl)c1 + CCCl: ΔH -81.2 kJ/mol
  broken: C-C in CCc1cncc(C(=O)O)c1 433.5, Cl-Cl in ClCl 242.0
  formed: C-Cl in O=C(O)c1cncc(Cl)c1 402.5, C-Cl in CCCl 354.2